Bond strengths, calculated (isolated molecules, 298.15 K, ±0.02 eV):

CC(C)c1cnc([N+](=O)[O-])cn1

bond	radicals formed	bond dissociation enthalpy (eV)
C-H	CC(C)c1cnc([N+](=O)[O-])[c]n1 + hydrogen atom, [H]	4.724
C-H	CC(C)c1[c]nc([N+](=O)[O-])cn1 + hydrogen atom, [H]	4.706
C-H	[CH2]C(C)c1cnc([N+](=O)[O-])cn1 + hydrogen atom, [H]	4.449
C-C	isopropyl radical, C[CH]C + O=[N+]([O-])c1cn[c]cn1	4.372
C-H	C[C](C)c1cnc([N+](=O)[O-])cn1 + hydrogen atom, [H]	3.691
C-C	methyl radical, [CH3] + C[CH]c1cnc([N+](=O)[O-])cn1	3.297
C-N	CC(C)c1cn[c]cn1 + O=[N+][O-]	2.825

CCCOC(=O)CC(C)C

bond	radicals formed	bond dissociation enthalpy (eV)
C-H	[CH2]C(C)CC(=O)OCCC + hydrogen atom, [H]	4.412
C-H	[CH2]CCOC(=O)CC(C)C + hydrogen atom, [H]	4.408
C-O	CCC[O] + CC(C)C[C]=O	4.336
C-H	C[CH]COC(=O)CC(C)C + hydrogen atom, [H]	4.308
C-H	CC[CH]OC(=O)CC(C)C + hydrogen atom, [H]	4.252
C-H	CCCOC(=O)C[C](C)C + hydrogen atom, [H]	4.204
C-H	CCCOC(=O)[CH]C(C)C + hydrogen atom, [H]	4.094
C-C	CCCO[C]=O + [CH2]C(C)C	4.060
C-C	methyl radical, [CH3] + [CH2]COC(=O)CC(C)C	3.934
C-O	[CH2]CC + CC(C)CC([O])=O	3.881
C-C	ethyl radical, [CH2]C + [CH2]OC(=O)CC(C)C	3.861
C-C	C[CH]CC(=O)OCCC + methyl radical, [CH3]	3.852
C-C	[CH2]C(=O)OCCC + isopropyl radical, C[CH]C	3.679

CS(=O)C1CC=CCC1

bond	radicals formed	bond dissociation enthalpy (eV)
C-H	CS(=O)C1CC=[C]CC1 + hydrogen atom, [H]	4.765
C-H	CS(=O)C1C[C]=CCC1 + hydrogen atom, [H]	4.755
C-H	[CH2]S(=O)C1CC=CCC1 + hydrogen atom, [H]	4.371
C-H	CS(=O)C1[CH]CC=CC1 + hydrogen atom, [H]	4.191
C-H	CS(=O)[C]1CC=CCC1 + hydrogen atom, [H]	4.181
C-H	CS(=O)C1C[CH]C=CC1 + hydrogen atom, [H]	3.660
C-H	CS(=O)C1[CH]C=CCC1 + hydrogen atom, [H]	3.578
C-S	methyl radical, [CH3] + O=[S]C1CC=CCC1	2.349
C-S	C[S]=O + [CH]1CC=CCC1	2.336

N#CN1CCOC(c2ccccc2)C1

bond	radicals formed	bond dissociation enthalpy (eV)
C-H	N#CN1CCOC(c2cc[c]cc2)C1 + hydrogen atom, [H]	4.900
C-H	N#CN1CCOC(c2c[c]ccc2)C1 + hydrogen atom, [H]	4.887
C-H	N#CN1CCOC(c2[c]cccc2)C1 + hydrogen atom, [H]	4.881
C-N	[C]#N + c1ccc(C2C[N]CCO2)cc1	4.746
C-C	N#CN1C[CH]OCC1 + phenyl radical, [c]1ccccc1	4.421
C-H	N#CN1C[CH]OC(c2ccccc2)C1 + hydrogen atom, [H]	4.240
C-H	N#CN1[CH]C(c2ccccc2)OCC1 + hydrogen atom, [H]	4.179
C-H	N#CN1[CH]COC(c2ccccc2)C1 + hydrogen atom, [H]	4.155
C-H	N#CN1CCO[C](c2ccccc2)C1 + hydrogen atom, [H]	3.790

O=[N+]([O-])C1COC(F)C1

bond	radicals formed	bond dissociation enthalpy (eV)
C-F	O=[N+]([O-])C1C[CH]OC1 + fluorine atom, [F]	5.079
C-H	O=[N+]([O-])C1CO[C](F)C1 + hydrogen atom, [H]	4.409
C-H	O=[N+]([O-])C1[CH]C(F)OC1 + hydrogen atom, [H]	4.375
C-H	O=[N+]([O-])C1[CH]OC(F)C1 + hydrogen atom, [H]	4.134
C-H	O=[N+]([O-])[C]1COC(F)C1 + hydrogen atom, [H]	4.123
C-N	O=[N+][O-] + FC1C[CH]CO1	2.542

OCC(CC1CO1)C1CC1

bond	radicals formed	bond dissociation enthalpy (eV)
C-H	OCC(CC1CO1)C1[CH]C1 + hydrogen atom, [H]	4.725
O-H	[O]CC(CC1CO1)C1CC1 + hydrogen atom, [H]	4.609
C-H	OCC(CC1CO1)[C]1CC1 + hydrogen atom, [H]	4.593
C-H	OCC(CC1[CH]O1)C1CC1 + hydrogen atom, [H]	4.528
C-H	OCC(C[C]1CO1)C1CC1 + hydrogen atom, [H]	4.465
C-H	OCC([CH]C1CO1)C1CC1 + hydrogen atom, [H]	4.282
C-C	OC[CH]CC1CO1 + [CH]1CC1	4.255
C-C	[CH2]C(CO)C1CC1 + [CH]1CO1	4.247
C-H	OC[C](CC1CO1)C1CC1 + hydrogen atom, [H]	4.178
C-O	hydroxyl radical, [OH] + [CH2]C(CC1CO1)C1CC1	4.172
C-H	O[CH]C(CC1CO1)C1CC1 + hydrogen atom, [H]	4.151
C-C	OC[CH]C1CC1 + [CH2]C1CO1	3.762
C-C	[CH2]O + [CH](CC1CO1)C1CC1	3.731